Calculated positions (Å), relaxed molecules. Atoms in the order of the SMILES, hydrogens last

Positions:
C1 0.724 -2.397 2.460
C2 1.343 -1.473 1.449
O3 1.926 -0.462 1.752
C4 1.190 -1.921 -0.001
S5 1.346 -0.586 -1.185
C6 -0.088 0.315 -0.677
O7 -0.841 -0.085 0.179
C8 -0.266 1.632 -1.396
C9 -1.652 2.211 -1.126
C10 -1.823 3.496 -1.803
N11 -1.935 4.509 -2.347
H12 0.949 -3.438 2.229
H13 1.073 -2.145 3.456
H14 -0.358 -2.275 2.409
H15 1.987 -2.631 -0.229
H16 0.235 -2.424 -0.139
H17 0.510 2.311 -1.038
H18 -0.096 1.491 -2.463
H19 -2.425 1.526 -1.472
H20 -1.802 2.347 -0.058

Bonds of each atom but hydrogen, with their lengths:
C1: C2 1.503, H12 1.090, H13 1.085, H14 1.090
C2: C1 1.503, O3 1.206, C4 1.525
O3: C2 1.206
C4: C2 1.525, S5 1.791, H15 1.091, H16 1.088
S5: C4 1.791, C6 1.768
C6: S5 1.768, O7 1.208, C8 1.511
O7: C6 1.208
C8: C6 1.511, C9 1.526, H17 1.092, H18 1.090
C9: C8 1.526, C10 1.462, H19 1.089, H20 1.087
C10: C9 1.462, N11 1.155
N11: C10 1.155

Double bonds: C2=O3, C6=O7
Triple bond: C10#N11

SMILES: CC(=O)CSC(=O)CCC#N

---

Positions:
N1 -0.934 3.044 3.860
C2 -0.751 2.216 2.749
C3 -1.844 1.810 1.978
C4 -1.659 1.039 0.844
C5 -0.381 0.644 0.430
C6 -0.188 -0.189 -0.755
C7 -1.062 -1.022 -1.354
C8 -0.318 -1.781 -2.428
C9 0.632 -2.761 -1.685
C10 1.643 -1.804 -0.998
C11 1.149 -0.401 -1.445
C12 0.685 -0.708 -2.875
C13 0.705 1.070 1.199
C14 0.527 1.838 2.342
H15 -0.194 2.988 4.540
H16 -1.836 2.951 4.297
H17 -2.843 2.114 2.268
H18 -2.519 0.747 0.257
H19 -2.069 -1.242 -1.029
H20 -0.930 -2.244 -3.198
H21 1.133 -3.417 -2.396
H22 0.092 -3.383 -0.973
H23 2.657 -1.982 -1.357
H24 1.645 -1.903 0.087
H25 1.876 0.398 -1.327
H26 1.484 -1.103 -3.506
H27 0.209 0.144 -3.357
H28 1.708 0.785 0.912
H29 1.386 2.150 2.923

Bonds of each atom but hydrogen, with their lengths:
N1: C2 1.398, H15 1.007, H16 1.007
C2: N1 1.398, C3 1.398, C14 1.393
C3: C2 1.398, C4 1.384, H17 1.084
C4: C3 1.384, C5 1.400, H18 1.081
C5: C4 1.400, C6 1.461, C13 1.397
C6: C5 1.461, C7 1.348, C11 1.519
C7: C6 1.348, C8 1.511, H19 1.081
C8: C7 1.511, C9 1.554, C12 1.535, H20 1.087
C9: C8 1.554, C10 1.552, H21 1.089, H22 1.089
C10: C9 1.552, C11 1.553, H23 1.090, H24 1.090
C11: C6 1.519, C10 1.553, C12 1.534, H25 1.087
C12: C8 1.535, C11 1.534, H26 1.092, H27 1.088
C13: C5 1.397, C14 1.389, H28 1.081
C14: C2 1.393, C13 1.389, H29 1.083

Double bond: C6=C7
Aromatic bonds: C2:C3, C2:C14, C3:C4, C4:C5, C5:C13, C13:C14

SMILES: Nc1ccc(C2=C[C@@H]3CC[C@H]2C3)cc1

---

Positions:
C1 0.177 0.243 3.006
P2 -0.581 -0.592 1.555
C3 -2.277 0.101 1.714
C4 0.062 0.501 0.196
C5 1.588 0.430 0.125
N6 2.099 1.252 -0.971
C7 -0.590 0.147 -1.147
C8 -0.176 -1.187 -1.699
C9 -0.173 -1.436 -3.138
O10 1.056 -1.208 -2.442
H11 0.080 1.329 2.946
H12 1.230 -0.017 3.090
H13 -0.324 -0.106 3.909
H14 -2.903 -0.224 0.885
H15 -2.269 1.192 1.749
H16 -2.725 -0.278 2.632
H17 -0.214 1.533 0.437
H18 1.899 -0.620 0.051
H19 1.999 0.822 1.055
H20 3.082 1.438 -0.828
H21 2.028 0.729 -1.835
H22 -1.678 0.158 -1.045
H23 -0.333 0.914 -1.880
H24 -0.286 -2.042 -1.040
H25 -0.301 -2.444 -3.512
H26 -0.469 -0.637 -3.808

Bonds of each atom but hydrogen, with their lengths:
C1: P2 1.838, H11 1.092, H12 1.088, H13 1.090
P2: C1 1.838, C3 1.839, C4 1.859
C3: P2 1.839, H14 1.088, H15 1.092, H16 1.090
C4: P2 1.859, C5 1.529, C7 1.534, H17 1.095
C5: C4 1.529, N6 1.462, H18 1.098, H19 1.090
N6: C5 1.462, H20 1.011, H21 1.012
C7: C4 1.534, C8 1.502, H22 1.093, H23 1.092
C8: C7 1.502, C9 1.460, O10 1.439, H24 1.085
C9: C8 1.460, O10 1.431, H25 1.083, H26 1.084
O10: C8 1.439, C9 1.431

C4 [C@@H]: H17, C5, C7 clockwise seen from P2

SMILES: CP(C)[C@@H](CN)C[C@H]1CO1

---

Positions:
C1 -0.262 -1.603 -1.619
O2 -1.265 -0.778 -1.027
C3 -1.217 -0.508 0.292
C4 -0.036 -0.959 1.103
C5 1.161 -0.095 0.813
C6 1.176 1.212 0.412
C7 2.496 1.722 0.253
C8 3.454 0.793 0.534
S9 2.760 -0.705 0.992
N10 -2.128 0.180 0.856
C11 -3.201 0.645 0.023
Cl12 -2.697 2.086 -0.936
H13 0.732 -1.195 -1.450
H14 -0.481 -1.604 -2.680
H15 -0.322 -2.622 -1.237
H16 -0.328 -0.872 2.147
H17 0.198 -2.005 0.905
H18 0.275 1.781 0.237
H19 2.720 2.730 -0.055
H20 4.525 0.906 0.498
H21 -4.019 0.984 0.644
H22 -3.539 -0.091 -0.703

Bonds of each atom but hydrogen, with their lengths:
C1: O2 1.427, H13 1.088, H14 1.083, H15 1.090
O2: C1 1.427, C3 1.347
C3: O2 1.347, C4 1.502, N10 1.273
C4: C3 1.502, C5 1.504, H16 1.088, H17 1.090
C5: C4 1.504, C6 1.367, S9 1.721
C6: C5 1.367, C7 1.424, H18 1.080
C7: C6 1.424, C8 1.364, H19 1.078
C8: C7 1.364, S9 1.713, H20 1.078
S9: C5 1.721, C8 1.713
N10: C3 1.273, C11 1.436
C11: N10 1.436, Cl12 1.803, H21 1.082, H22 1.088
Cl12: C11 1.803

Double bond: C3=N10
Aromatic bonds: C5:C6, C5:S9, C6:C7, C7:C8, C8:S9

C3=N10 Z: O2 and C11 on the same side

SMILES: CO/C(Cc1cccs1)=N\CCl

---

Positions:
C1 -0.634 0.991 2.099
C2 -1.102 1.272 0.886
C3 -0.681 0.576 -0.370
O4 -0.181 1.479 -1.320
O5 0.274 -0.405 -0.036
C6 0.626 -1.212 -1.072
C7 1.461 -2.231 -0.910
F8 1.999 -2.517 0.284
H9 0.083 0.199 2.250
H10 -0.970 1.551 2.960
H11 -1.824 2.065 0.734
H12 -1.533 0.100 -0.861
H13 0.490 2.012 -0.883
H14 0.227 -0.991 -2.050
H15 1.767 -2.886 -1.708

Bonds of each atom but hydrogen, with their lengths:
C1: C2 1.330, H9 1.079, H10 1.081
C2: C1 1.330, C3 1.496, H11 1.083
C3: C2 1.496, O4 1.403, O5 1.409, H12 1.093
O4: C3 1.403, H13 0.962
O5: C3 1.409, C6 1.360
C6: O5 1.360, C7 1.327, H14 1.079
C7: C6 1.327, F8 1.340, H15 1.077
F8: C7 1.340

Double bonds: C1=C2, C6=C7

C3 [C@@H]: H12, O4, O5 clockwise seen from C2
C6=C7 Z: O5 and F8 on the same side

SMILES: C=C[C@@H](O)O/C=C\F

---

Positions:
C1 -1.051 -2.124 -0.094
C2 -0.186 -1.139 -0.345
C3 0.541 -0.992 -1.646
C4 0.130 -0.135 0.715
O5 -0.151 1.173 0.174
C6 0.140 2.172 0.995
O7 0.602 2.077 2.102
O8 -0.168 3.324 0.388
H9 -1.261 -2.886 -0.831
H10 -1.564 -2.191 0.855
H11 1.621 -1.043 -1.490
H12 0.325 -0.025 -2.098
H13 0.255 -1.776 -2.343
H14 -0.471 -0.286 1.609
H15 1.184 -0.167 0.994
H16 0.053 4.019 1.016

Bonds of each atom but hydrogen, with their lengths:
C1: C2 1.335, H9 1.081, H10 1.081
C2: C1 1.335, C3 1.498, C4 1.494
C3: C2 1.498, H11 1.092, H12 1.089, H13 1.087
C4: C2 1.494, O5 1.443, H14 1.088, H15 1.091
O5: C4 1.443, C6 1.325
C6: O5 1.325, O7 1.203, O8 1.338
O7: C6 1.203
O8: C6 1.338, H16 0.962

Double bonds: C1=C2, C6=O7

SMILES: C=C(C)COC(=O)O

---

Positions:
O1 -1.795 -3.389 -2.106
B2 -1.270 -2.761 -1.008
O3 -1.125 -3.362 0.215
C4 -0.818 -1.288 -1.167
C5 -0.264 -0.584 -0.160
C6 0.172 0.789 -0.271
C7 0.736 1.470 0.746
C8 1.172 2.843 0.633
C9 1.748 3.538 1.614
F10 1.974 2.995 2.820
H11 -2.063 -4.298 -1.967
H12 -1.411 -4.274 0.258
H13 -0.947 -0.795 -2.126
H14 -0.128 -1.063 0.804
H15 0.031 1.280 -1.229
H16 0.878 0.977 1.700
H17 1.031 3.361 -0.306
H18 2.080 4.562 1.550

Bonds of each atom but hydrogen, with their lengths:
O1: B2 1.370, H11 0.958
B2: O1 1.370, O3 1.370, C4 1.549
O3: B2 1.370, H12 0.957
C4: B2 1.549, C5 1.348, H13 1.086
C5: C4 1.348, C6 1.445, H14 1.085
C6: C5 1.445, C7 1.348, H15 1.086
C7: C6 1.348, C8 1.445, H16 1.083
C8: C7 1.445, C9 1.333, H17 1.082
C9: C8 1.333, F10 1.342, H18 1.078
F10: C9 1.342

Double bonds: C4=C5, C6=C7, C8=C9

C4=C5 E: B2 and C6 on opposite sides
C6=C7 E: C5 and C8 on opposite sides
C8=C9 Z: C7 and F10 on the same side

SMILES: OB(O)/C=C/C=C/C=C\F

---

Positions:
C1 -0.811 3.076 -0.904
S2 -1.830 2.135 0.244
O3 -3.054 1.760 -0.500
C4 -0.774 0.689 0.279
C5 -1.162 -0.426 -0.448
C6 -0.362 -1.563 -0.423
C7 0.807 -1.577 0.332
C8 1.640 -2.824 0.387
F9 1.616 -3.462 -0.812
F10 2.935 -2.523 0.661
C11 1.177 -0.457 1.075
C12 0.382 0.680 1.053
H13 -0.735 2.510 -1.830
H14 -1.323 4.021 -1.073
H15 0.169 3.247 -0.464
H16 -2.080 -0.386 -1.019
H17 -0.642 -2.436 -0.995
H18 1.304 -3.536 1.141
H19 2.084 -0.476 1.662
H20 0.658 1.550 1.637

Bonds of each atom but hydrogen, with their lengths:
C1: S2 1.800, H13 1.088, H14 1.088, H15 1.088
S2: C1 1.800, O3 1.481, C4 1.791
O3: S2 1.481
C4: S2 1.791, C5 1.386, C12 1.391
C5: C4 1.386, C6 1.390, H16 1.082
C6: C5 1.390, C7 1.392, H17 1.081
C7: C6 1.392, C8 1.501, C11 1.394
C8: C7 1.501, F9 1.358, F10 1.357, H18 1.090
F9: C8 1.358
F10: C8 1.357
C11: C7 1.394, C12 1.388, H19 1.081
C12: C4 1.391, C11 1.388, H20 1.084

Double bond: S2=O3
Aromatic bonds: C4:C5, C4:C12, C5:C6, C6:C7, C7:C11, C11:C12

SMILES: C[S@@](=O)c1ccc(C(F)F)cc1